Heats of reaction, computed (isolated molecules, 298.15 K, from a machine-learned potential, ±0.9 kcal/mol)

reaction,type,reaction enthalpy (kcal/mol)
CC(=O)Oc1ccc2ccc(O)c([N+](=O)[O-])c2n1 + water (O) ⇌ CC(=O)Oc1ccc2ccc(O)cc2n1 + nitric acid (O[N+](=O)[O-]),reverse of the nitration of the aromatic ring with nitric acid,26.5
CC(=O)Oc1ccc2cc(Cl)c(S)nc2c1 + hydrogen chloride (Cl) ⇌ CC(=O)Oc1ccc2ccc(S)nc2c1 + chlorine (ClCl),reverse of the chlorination of the aromatic ring,28.0
CC(=O)Oc1cc([N+](=O)[O-])c2ccc([N+](=O)[O-])nc2c1 + water (O) ⇌ CC(=O)Oc1ccc2ccc([N+](=O)[O-])nc2c1 + nitric acid (O[N+](=O)[O-]),reverse of the nitration of the aromatic ring with nitric acid,24.4
O=C(CCl)Oc1ccc2cccnc2c1 + hydrogen chloride (Cl) ⇌ CC(=O)Oc1ccc2cccnc2c1 + chlorine (ClCl),reverse of the chlorination of a saturated carbon,22.6
CC(=NO)c1ccc2ccc(Br)nc2c1 + water (O) ⇌ CC(=O)c1ccc2ccc(Br)nc2c1 + hydroxylamine (NO),reverse of the oxime formation,10.7
CC(=O)c1nc2cc(C#N)ccc2cc1Cl + hydrogen chloride (Cl) ⇌ CC(=O)c1ccc2ccc(C#N)cc2n1 + chlorine (ClCl),reverse of the chlorination of the aromatic ring,22.5
CC(O)c1ccc2ccc(C(C)(C)C)nc2c1 ⇌ CC(=O)c1ccc2ccc(C(C)(C)C)nc2c1 + hydrogen ([H][H]),reverse of the hydrogenation of the C=O bond,12.1
CC(=O)c1ccc2ccc(C(=O)CCl)cc2n1 + hydrogen chloride (Cl) ⇌ CC(=O)c1ccc2ccc(C(C)=O)nc2c1 + chlorine (ClCl),reverse of the chlorination of a saturated carbon,23.7